**Proton affinities (calculated, isolated molecules, 298.15 K, ±0.5 kcal/mol)**

NCc1cc(O)nnn1

| ion formed | atom | proton affinity (kcal/mol) |
| --- | --- | --- |
| NCc1cc(O)nn[nH+]1 | N | 221.5 |
| [NH3+]Cc1cc(O)nnn1 | N | 216.6 |
| NCc1cc(O)n[nH+]n1 | N | 216.3 |
| NCc1cc(O)[nH+]nn1 | N | 212.2 |
| NCc1cc([OH2+])nnn1 | O | 164.0 |

C#CCC(C#C)=NC

| ion formed | atom | proton affinity (kcal/mol) |
| --- | --- | --- |
| C#CCC(C#C)=[NH+]C | N | 226.6 |

COc1cc(CN)on1

| ion formed | atom | proton affinity (kcal/mol) |
| --- | --- | --- |
| COc1cc(CN)o[nH+]1 | N | 215.1 |
| COc1cc(C[NH3+])on1 | N | 213.4 |
| C[OH+]c1cc(CN)on1 | O | 177.6 |

Fc1ccc(S)nc1

| ion formed | atom | proton affinity (kcal/mol) |
| --- | --- | --- |
| Fc1ccc(S)[nH+]c1 | N | 213.8 |
| Fc1ccc([SH2+])nc1 | S | 184.2 |

OC=CC1CCC1

| ion formed | atom | proton affinity (kcal/mol) |
| --- | --- | --- |
| [OH2+]C=CC1CCC1 | O | 182.0 |

O=C(O)CC[SiH3]

| ion formed | atom | proton affinity (kcal/mol) |
| --- | --- | --- |
| OC(=[OH+])CC[SiH3] | O | 193.1 |

COc1cnc(C)[nH]1

| ion formed | atom | proton affinity (kcal/mol) |
| --- | --- | --- |
| COc1c[nH+]c(C)[nH]1 | N | 234.3 |
| C[OH+]c1cnc(C)[nH]1 | O | 178.4 |

N#CC(N)(O)C[N+](=O)[O-]

| ion formed | atom | proton affinity (kcal/mol) |
| --- | --- | --- |
| N#CC([NH3+])(O)C[N+](=O)[O-] | N | 194.3 |
| [NH+]#CC(N)(O)C[N+](=O)[O-] | N | 183.1 |